## Heats of reaction, computed (gas phase, 298.15 K, ±0.6 kcal/mol)

| reaction | heat of reaction (kcal/mol) | ΔG (kcal/mol) |
| --- | --- | --- |
| Nc1cc(Br)on1 + hydrogen chloride (Cl) -> Nc1cc(Cl)on1 + hydrogen bromide (Br) | 0.8 | 0.8 |
| Nc1cc(Br)on1 + chlorine (ClCl) -> Nc1noc(Br)c1Cl + hydrogen chloride (Cl) | -25.2 | -24.8 |
| Nc1cc(Br)on1 + nitric acid (O[N+](=O)[O-]) -> Nc1noc(Br)c1[N+](=O)[O-] + water (O) | -25.1 | -23.6 |
| Nc1cc(CO)on1 + chlorine (ClCl) -> Nc1noc(CO)c1Cl + hydrogen chloride (Cl) | -25.9 | -25.5 |
| Nc1cc(CO)on1 -> Nc1cc(C=O)on1 + hydrogen ([H][H]) | 17.8 | 9.6 |
| Nc1cc(CO)on1 + methane (C) -> methanol (CO) + Cc1cc(N)no1 | 2.8 | 0.8 |
| Nc1cc(CO)on1 + chlorine (ClCl) -> Nc1cc(C(O)Cl)on1 + hydrogen chloride (Cl) | -30.6 | -29.7 |
| Nc1cc(CO)on1 + nitric acid (O[N+](=O)[O-]) -> Nc1noc(CO)c1[N+](=O)[O-] + water (O) | -29.6 | -27.2 |
| Nc1cc(Cl)no1 + nitric acid (O[N+](=O)[O-]) -> Nc1onc(Cl)c1[N+](=O)[O-] + water (O) | -28.1 | -26.8 |
| Nc1cc(Cl)no1 + chlorine (ClCl) -> Nc1onc(Cl)c1Cl + hydrogen chloride (Cl) | -24.6 | -24.3 |
| Nc1cc(F)on1 + chlorine (ClCl) -> Nc1noc(F)c1Cl + hydrogen chloride (Cl) | -23.6 | -23.3 |
| Nc1cc(F)on1 + nitric acid (O[N+](=O)[O-]) -> Nc1noc(F)c1[N+](=O)[O-] + water (O) | -24.4 | -22.9 |